Calculated positions (Å), relaxed positions (Å), forces (eV/Å, ±0.009) and work on the way back, half of force times distance (eV), distorted molecules. Atoms in the order of the SMILES, hydrogens last

C[S@](=O)C[C@H](O)[C@@H](O)c1ccc(F)cc1

atom  x (Å)   y (Å)   z (Å)   x0 (Å)  y0 (Å)  z0 (Å)  Fx (eV/Å)  Fy (eV/Å)  Fz (eV/Å)  work (eV)
C1    0.226   -0.973  3.886   0.226   -0.973  3.886   0.022      -0.006     0.027      0.000
S2    -0.788  0.118   2.893   -0.788  0.118   2.893   -0.019     -0.020     -0.014     0.000
O3    -2.209  -0.242  3.178   -2.209  -0.242  3.178   0.008      0.013      -0.001     0.000
C4    -0.399  -0.618  1.292   -0.399  -0.618  1.292   -0.011     0.018      -0.002     0.000
C5    -1.435  -0.150  0.278   -1.435  -0.150  0.278   -0.016     -0.028     0.035      0.000
O6    -2.685  -0.769  0.512   -2.685  -0.769  0.512   0.024      0.010      -0.017     0.000
C7    -1.056  -0.523  -1.156  -1.056  -0.523  -1.156  -0.077     -0.017     0.001      0.000
O8    -2.120  -0.159  -2.011  -2.120  -0.159  -2.011  -0.004     0.010      -0.005     0.000
C9    0.195   0.176   -1.606  0.195   0.176   -1.606  -0.054     -0.429     0.104      0.000
C10   0.158   1.527   -1.952  0.158   1.527   -1.952  0.095      0.004      -0.017     0.000
C11   1.316   2.198   -2.320  1.316   2.198   -2.320  0.046      -0.036     -0.007     0.000
C12   2.510   1.496   -2.336  2.510   1.496   -2.336  -0.125     0.097      0.002      0.000
F13   3.634   2.139   -2.691  3.634   2.139   -2.691  0.002      -0.035     0.008      0.000
C14   2.584   0.156   -2.008  2.584   0.156   -2.008  0.110      -0.393     0.079      0.000
C15   1.411   -0.499  -1.647  1.411   -0.499  -1.647  0.154      -3.878     0.883      0.000
H16   -0.122  -1.995  3.747   -0.122  -1.995  3.747   -0.003     0.009      -0.005     0.000
H17   1.267   -0.865  3.583   1.267   -0.865  3.583   -0.006     -0.001     0.002      0.000
H18   0.106   -0.670  4.923   0.106   -0.670  4.923   -0.005     -0.005     -0.016     0.000
H19   -0.435  -1.705  1.384   -0.435  -1.705  1.384   0.005      -0.002     0.001      0.000
H20   0.606   -0.288  1.023   0.606   -0.288  1.023   0.009      -0.003     -0.001     0.000
H21   -1.532  0.942   0.324   -1.532  0.942   0.324   -0.001     0.018      0.006      0.000
H22   -2.899  -0.640  1.450   -2.899  -0.640  1.450   0.003      0.003      0.001      0.000
H23   -0.898  -1.608  -1.185  -0.898  -1.608  -1.185  0.029      0.041      -0.010     0.000
H24   -2.927  -0.431  -1.559  -2.927  -0.431  -1.559  0.000      0.006      0.004      0.000
H25   -0.790  2.047   -1.951  -0.790  2.047   -1.951  -0.011     -0.026     0.009      0.000
H26   1.306   3.241   -2.596  1.306   3.241   -2.596  -0.001     0.026      -0.007     0.000
H27   3.534   -0.356  -2.050  3.534   -0.356  -2.050  -0.009     0.025      -0.006     0.000
H28   1.456   -1.870  -1.331  1.445   -1.554  -1.404  -0.164     4.600      -1.051     0.766

Sum of the work: 0.766 eV. Energy above the relaxed shape: 1.036 eV

C#CC/C(O)=C\SC

atom  x (Å)   y (Å)   z (Å)   x0 (Å)  y0 (Å)  z0 (Å)  Fx (eV/Å)  Fy (eV/Å)  Fz (eV/Å)  work (eV)
C1    0.458   2.120   -2.786  0.648   2.060   -2.760  -0.538     8.346      -5.609     -0.374
C2    0.569   1.142   -2.185  0.712   1.061   -2.089  0.814      -8.980     5.342      0.678
C3    0.723   -0.414  -1.091  0.839   -0.099  -1.208  6.610      11.517     0.996      2.139
C4    1.000   0.333   0.274   0.903   0.317   0.239   -5.593     -5.965     0.381      0.312
O5    1.687   1.412   0.331   1.626   1.437   0.514   1.151      -5.614     10.724     0.876
C6    0.388   -0.390  1.346   0.365   -0.367  1.257   -0.182     -0.408     -6.641     0.293
S7    -0.575  -2.047  1.114   -0.409  -1.924  1.063   7.776      0.567      -1.911     0.729
C8    -2.044  -1.687  1.596   -2.051  -1.535  1.704   -4.279     8.791      4.330      0.917
H9    0.423   3.072   -3.488  0.572   2.923   -3.375  0.011      -2.727     2.125      0.324
H10   1.698   -0.669  -1.300  1.751   -0.641  -1.470  1.546      -1.644     -1.486     0.144
H11   -0.070  -0.861  -1.277  0.007   -0.787  -1.342  -6.694     -4.495     -1.230     -0.384
H12   1.729   1.916   -0.315  1.693   1.961   -0.292  0.181      6.731      -9.916     0.034
H13   0.698   -0.202  2.251   0.491   0.019   2.261   1.058      0.941      5.076      0.020
H14   -2.523  -2.523  1.860   -2.613  -2.465  1.721   -2.507     -2.947     0.405      -0.001
H15   -2.102  -0.988  2.688   -1.979  -1.145  2.716   0.654      -2.234     -2.059     0.187
H16   -2.568  -0.810  1.101   -2.554  -0.816  1.062   -0.007     -1.878     -0.528     0.016

Sum of the work: 5.910 eV. Energy above the relaxed shape: 6.451 eV